Tautomers (calculated, gas phase, 298.15 K, ±0.5 kcal/mol):

| tautomer A | tautomer B | ΔH (A to B) (kcal/mol) | ΔG (A to B) (kcal/mol) | B at equilibrium (%) |
| --- | --- | --- | --- | --- |
| O=C(C=C(O)c1ccco1)CCl | O=C(CC(O)=CCl)c1ccco1 | 11.4 | 11.0 | <1 |
| O=C(C=C(O)c1ccco1)CCl | O=C(C=C(O)CCl)c1ccco1 | 0.0 | 0.0 | 48 |
| O=C(C=C(O)c1ccco1)CCl | OC(=CCl)C=C(O)c1ccco1 | 13.1 | 13.1 | <1 |
| O=C(C=C(O)c1ccco1)CCl | O=C(CCl)CC(=O)c1ccco1 | 3.2 | 2.6 | 1 |
| O=C(C=C(O)c1cccs1)CS | OC(=CS)C=C(O)c1cccs1 | 11.8 | 11.7 | <1 |
| O=C(C=C(O)c1cccs1)CS | OC(=CC(O)C=S)c1cccs1 | 23.5 | 23.9 | <1 |
| O=C(C=C(O)c1cccs1)CS | O=C(C=C(O)CS)c1cccs1 | -0.6 | -0.5 | 69 |
| O=C(C=C(O)c1cccs1)CS | O=C(CC(O)C=S)c1cccs1 | 14.2 | 14.1 | <1 |
| O=C(C=CO)CCF | O=CCC(=O)CCF | 4.8 | 4.0 | <1 |
| O=C(C=CO)CCF | O=CC=C(O)CCF | 0.5 | 0.8 | 20 |
| O=C(C=CO)CCF | O=CCC(O)=CCF | 13.4 | 12.8 | <1 |
| O=C(C=CO)CCF | OC=CC(O)=CCF | 15.0 | 15.1 | <1 |
| O=C(C=CO)CCO | O=CCC(O)=CCO | 13.7 | 12.5 | <1 |
| O=C(C=CO)CCO | O=CCC(=O)CCO | 4.8 | 3.6 | <1 |
| O=C(C=CO)CCO | O=CC=C(O)CCO | 2.7 | 2.2 | 2 |